## Reaction enthalpies from bond strengths (calculated, gas phase, 298.15 K, bond dissociation enthalpies in kJ/mol, machine-learned potential, ±2 kJ/mol)

C#CC1CCN(SC)C(=O)C1 + Cl -> C#CC1CCN(Cl)C(=O)C1 + CS; broken N-S in C#CC1CCN(SC)C(=O)C1 297, Cl-H in Cl 431; formed N-Cl in C#CC1CCN(Cl)C(=O)C1 265, S-H in CS 360; ΔH 728 - 625 = 103 kJ/mol